## Conformers (calculated, isolated molecules, atoms numbered as in the SMILES, hydrogens last, machine-learned potential, ±0.4 kJ/mol)

### O=C(O)c1cc(Br)cc(C2CC2)n1

conformer: shape | energy above the lowest (kJ/mol)
- 1: O1-C2-O3-H14 180°; O1-C2-C4-C5 0°; C8-C9-C10-C11 145°; hydrogen bond O3-H···N13 1.98 Å | 0.0
- 2: O1-C2-O3-H14 -180°; O1-C2-C4-C5 0°; C8-C9-C10-C11 -35°; hydrogen bond O3-H···N13 1.98 Å | 5.5
- 3: O1-C2-O3-H14 180°; O1-C2-C4-C5 0°; C8-C9-C10-C11 135°; hydrogen bond O3-H···N13 1.97 Å | 13.6
- 4: O1-C2-O3-H14 0°; O1-C2-C4-C5 -179°; C8-C9-C10-C11 -35° | 25.3

### C[Si](C)(C)C(=O)CC(=O)c1ccc(Cl)cc1

- 1: C1-Si2-C5-O6 -27°; Si2-C5-C7-C8 64°; C5-C7-C8-O9 -96°; C7-C8-C10-C11 175° | 0.0
- 2: C1-Si2-C5-O6 -94°; Si2-C5-C7-C8 -63°; C5-C7-C8-O9 97°; C7-C8-C10-C11 -176° | 0.0
- 3: C1-Si2-C5-O6 151°; Si2-C5-C7-C8 -68°; C5-C7-C8-O9 94°; C7-C8-C10-C11 9° | 0.1
- 4: C1-Si2-C5-O6 -68°; Si2-C5-C7-C8 -61°; C5-C7-C8-O9 3°; C7-C8-C10-C11 -2° | 5.3